**Calculated conformers of C#C[P@H]CC(=C)C (gas phase, atoms numbered as in the SMILES, hydrogens last, machine-learned potential, ±0.1 kcal/mol)**

{"conformer": "1", "shape": "C2-P3-C4-C5 -48°; P3-C4-C5-C6 107°", "relative_energy_kcal_per_mol": 0.00}
{"conformer": "2", "shape": "C2-P3-C4-C5 -175°; P3-C4-C5-C6 101°", "relative_energy_kcal_per_mol": 0.08}
{"conformer": "3", "shape": "C2-P3-C4-C5 80°; P3-C4-C5-C6 -103°", "relative_energy_kcal_per_mol": 0.11}
{"conformer": "4", "shape": "C2-P3-C4-C5 -75°; P3-C4-C5-C6 -108°", "relative_energy_kcal_per_mol": 0.53}
{"conformer": "5", "shape": "C2-P3-C4-C5 88°; P3-C4-C5-C6 110°", "relative_energy_kcal_per_mol": 0.92}